Geometry (calculated, isolated molecules, Å, at the energy minimum)

O=C(O[C@@]12CNCC[C@H]1CNC2)[C@@H]1CCC[C@H](NO)N1, C13H24N4O3:

44
C13H24N4O3
H -3.7564 1.8400 -1.0344
C -2.2649 -1.2308 1.3305
H 2.4535 -2.2825 3.0174
H 4.7020 0.9275 -1.8869
H -2.8096 -1.5916 2.2055
H -3.4513 -2.4535 0.0168
N -2.8824 2.4636 0.7920
H -1.2183 -1.1178 1.6204
H -2.1543 3.1409 0.9567
H 2.7951 -2.6114 0.5316
H -3.8790 -0.0560 0.5900
C -2.1583 0.5589 -0.4385
C 0.1275 1.0810 -1.0276
H 1.7011 1.7024 0.2444
N 1.6792 -0.4194 0.0618
H -0.8201 -1.7633 -1.0209
O -0.7447 0.6703 -0.0959
H 4.2196 1.6436 -0.3604
C -2.3905 -2.2434 0.1842
H 3.9182 -1.2933 -1.1369
C 1.5464 0.9162 -0.5156
C -2.8253 0.0941 0.8529
H -2.1771 2.6051 -1.2138
H 2.4712 2.0986 -2.0477
H 2.3412 0.3858 -2.4185
C -2.7353 1.3311 1.7365
N 3.0706 -1.9517 1.2554
H -3.4019 -0.5897 -1.7252
N -1.8306 -1.8009 -1.0901
C 4.0658 -0.5002 -0.3987
O 1.9913 -2.0563 2.2083
H -1.7714 1.3574 2.2498
C -2.7653 1.9437 -0.5854
H -1.8365 -0.2113 -2.4416
H -1.9150 -3.1859 0.4522
O -0.1676 1.5194 -2.1092
C 3.9701 0.8602 -1.0822
H 0.9771 -0.5426 0.7818
C -2.3322 -0.4994 -1.5184
H -3.5238 1.3502 2.4883
H 3.1824 0.0877 1.4719
C 2.5661 1.0999 -1.6246
H 5.0430 -0.6441 0.0607
C 2.9905 -0.6322 0.6632

Rotational constants (GHz): 0.520, 0.243, 0.205

O=C(O[C@@]12CNCC[C@H]1CNC2)[C@H]1CCC[C@@H](NO)N1, C13H24N4O3:

44
C13H24N4O3
H 2.4025 -1.2126 -2.6614
H 0.3009 1.1819 3.8232
N -2.9028 0.7962 1.3308
H 0.7827 -1.7953 1.3743
N -0.1057 -1.5485 -3.7194
C -1.8680 1.3960 2.1612
H 0.2230 0.4382 -3.9984
H 2.4126 1.7241 -3.5181
H -1.7099 -1.5174 0.5192
C 0.5158 -1.4708 2.3820
C 0.5541 -0.3224 -3.2816
H -1.7166 2.4277 1.8599
N 1.4023 -0.3634 2.8056
H -2.2428 -2.4786 1.9075
C 0.6245 0.8969 2.8174
H 0.3059 -1.8063 -4.6115
H 2.4546 0.5362 -0.7044
H -4.0359 -0.9216 1.0679
H -0.5071 -2.9470 -2.5157
H 1.1958 1.7194 2.3947
H 2.4767 2.2542 -1.1086
H 1.7828 -0.5468 3.7206
H -3.7299 1.3744 1.3314
C -0.6043 0.5730 1.9866
C 2.1223 1.2772 -1.4383
H -3.5867 -0.6350 2.7558
O 0.0682 2.7088 0.3739
C 2.6719 0.9265 -2.8147
C -3.2318 -0.5718 1.7138
H -2.1112 1.3730 3.2357
O 0.3294 -2.6122 -2.8451
C 2.0807 -0.3915 -3.3049
N 0.0146 0.0347 -1.9821
C -0.8822 -0.8710 2.3960
H 0.2491 2.0942 -2.1110
H 0.2247 -0.7153 -1.3330
C 0.5863 1.2736 -1.4732
H -1.2142 -0.8149 3.4396
C -2.0037 -1.4693 1.5683
H 3.7602 0.8710 -2.7862
O -0.2146 0.4797 0.5937
H 0.6126 -2.3267 3.0488
H 2.4220 -0.6098 -4.3201
C 0.0914 1.5910 -0.0800

Rotational constants (GHz): 0.514, 0.238, 0.216

C=C/C=N\CC(=O)O, C5H7NO2:

15
C5H7NO2
C 0.5433 0.3455 -1.1154
C 0.4099 0.8441 -2.5480
O -0.8453 1.0398 -2.9566
H 1.2471 -0.4920 1.2521
H 1.1651 1.0660 -0.5814
C 0.2286 -0.5559 1.6094
H -1.8657 -0.2959 1.1091
H -1.0409 -1.0196 3.2268
H -1.4117 0.8053 -2.1979
O 1.3651 1.0422 -3.2456
H 0.7691 -1.2193 3.5424
N -0.7672 0.1960 -0.5050
H 1.0882 -0.5992 -1.1542
C -0.0247 -0.9535 2.8609
C -0.8608 -0.2034 0.7032

Rotational constants (GHz): 6.963, 0.879, 0.784

COC1=CCC[C@@H]1c1ccccc1, C12H14O:

27
C12H14O
H -2.6340 0.1816 1.4516
C -1.6875 1.7895 2.5140
C -0.2284 -0.7599 -2.8214
C -0.9757 0.1816 -1.8596
C 0.7839 -1.4257 -1.9275
H -2.0253 0.3154 -2.1143
H 1.6009 -2.0279 -2.2933
H 2.9621 -1.9254 -0.2689
C -0.5568 2.5887 2.6236
H -0.9038 -1.5006 -3.2584
C -0.7882 -0.4190 -0.4501
H 2.5630 -2.8056 1.2279
O 1.0440 -1.7180 0.4767
C 0.4602 -1.2412 -0.6407
C -0.6993 0.6150 0.6417
H -1.6134 -1.0982 -0.2112
H 1.9533 -3.3892 -0.3413
C 0.4325 1.4232 0.7605
H 1.3912 3.0154 1.8263
H -0.4994 3.3489 3.3897
H 1.2637 1.2751 0.0820
H -0.5009 1.1629 -1.8759
H 0.2250 -0.2157 -3.6500
C 0.5053 2.4013 1.7431
C -1.7541 0.8076 1.5294
C 2.1980 -2.5059 0.2515
H -2.5162 1.9262 3.1946

Rotational constants (GHz): 1.393, 0.551, 0.465

O=C/C=C\C(=O)OCCc1ccccc1, C12H12O3:

27
C12H12O3
H -1.0583 -2.1588 -2.1154
H 1.4075 -2.5914 -1.6080
C 2.8276 0.6706 0.2414
H 3.7587 1.0719 -0.1348
O 2.4456 -0.3172 -1.8674
C -2.4405 1.3661 0.8826
H -1.4298 2.9007 -0.2252
O 1.4251 -1.2045 -0.0703
H 0.0447 -0.8588 -2.5550
C -0.9595 0.9443 -0.9713
C 2.3190 1.1502 1.3859
C -2.0159 -0.8921 0.1552
H -3.3088 -0.3773 1.7859
O 0.7201 1.3042 3.0868
C 2.2205 -0.3204 -0.6812
C -1.5970 1.8383 -0.1153
C 0.7053 -2.1043 -0.9343
C 1.0268 0.8051 2.0241
H 0.2865 -2.8340 -0.2469
C -2.6519 -0.0033 1.0135
H -0.2952 1.3138 -1.7428
H -2.1846 -1.9565 0.2642
C -1.1587 -0.4290 -0.8439
H 0.3606 0.1070 1.5077
H 2.8751 1.9084 1.9235
H -2.9280 2.0568 1.5550
C -0.3949 -1.3900 -1.7141

Rotational constants (GHz): 0.752, 0.598, 0.414

COC(=O)CNC(=O)NCC1CC1, C8H14N2O3:

27
C8H14N2O3
H 0.6438 2.6347 -0.0552
C -2.6908 -1.7444 -0.6690
C 2.5605 2.1093 0.6982
H -1.1480 -3.2094 -0.8389
C -1.2861 -2.1434 -1.0274
C -3.7890 -2.7528 -0.8236
H 3.9919 3.6227 2.2775
H 5.0177 3.0095 0.9694
N -0.2704 -1.4234 -0.2772
H 1.6621 1.7914 -1.2010
H 1.3686 0.0325 0.8937
H -2.9357 -0.7144 -0.8884
C 0.0270 -0.1348 -0.6540
O 3.0310 3.3342 0.4593
C -3.3244 -2.3506 0.5511
H -4.7562 -2.4083 -1.1538
C 1.3547 1.8148 -0.1533
C 4.2001 3.6822 1.2129
H -0.2570 -1.5969 0.7143
O 3.0476 1.3381 1.4874
H 4.4389 4.6982 0.9231
H -2.7447 -3.0729 1.1091
O -0.3384 0.3590 -1.7068
H -1.0953 -1.9593 -2.0819
H -3.9802 -1.7368 1.1486
N 0.7860 0.5578 0.2599
H -3.5137 -3.7371 -1.1741

Rotational constants (GHz): 2.927, 0.248, 0.241